Calculated tautomeric equilibria (gas phase, 298.15 K, ±0.3 to 0.8 kcal/mol)

tautomer A	tautomer B	ΔH (A to B) (kcal/mol)	ΔG (A to B) (kcal/mol)
CC=CC=CC=O	C=CC=CC=CO	9.5	9.8
CC=CC=CC=O	C=CC=CCC=O	6.8	6.4
CN(CCC(=O)O)N=O	CN(CC=C(O)O)N=O	19.6	20.3
C=CC(O)=CC(=O)Cc1ccc(C(F)(F)F)cc1	C=CC(=O)CC(=O)Cc1ccc(C(F)(F)F)cc1	4.1	3.3
C=CC(O)=CC(=O)Cc1ccc(C(F)(F)F)cc1	C=CC(=O)C=C(O)Cc1ccc(C(F)(F)F)cc1	0.7	0.6
C=CC(O)=CC(=O)Cc1ccc(C(F)(F)F)cc1	C=CC(=O)CC(O)=Cc1ccc(C(F)(F)F)cc1	9.9	9.5
C=CC(O)=CC(=O)Cc1ccc(C(F)(F)F)cc1	C=CC(O)=CC(O)=Cc1ccc(C(F)(F)F)cc1	12.7	12.6